# Calculated enthalpies of isomers (isolated molecules, 298.15 K)

## C3H4FNO2 (±0.17 kcal/mol)

isomer: relative enthalpy (kcal/mol)
O=C(O)[C@@H]1N[C@@H]1F: 2.7
O=C(O)[C@@H]1N[C@H]1F: 0.0

## C15H18N4O4 (±0.3 kcal/mol)

CC(=O)N[C@@]1(O)[C@@H](/C=N/O)C[C@H]1/N=N\c1cccc(C(C)=O)c1: 8.9
CC(=O)N[C@@]1(O)[C@H](/C=N/O)C[C@@H]1/N=N\c1cccc(C(C)=O)c1: 10.6
CC(=O)N[C@@]1(O)[C@H](/C=N/O)C[C@@H]1/N=N/c1cccc(C(C)=O)c1: 2.8
CC(=O)N[C@@]1(O)[C@@H](/C=N/O)C[C@H]1/N=N/c1cccc(C(C)=O)c1: 0.0

## C5H14B2O2 (±0.4 kcal/mol)

CC(C)(C)CBB(O)O: 19.4
CC(C)(C)BCB(O)O: 0.0

## C8H7ClS (±0.2 kcal/mol)

Cl/C=C\C=C\c1cccs1: 0.0
Cl/C=C\C=C/c1cccs1: 2.9
Cl/C=C/C=C/c1cccs1: 0.5
Cl/C=C/C=C\c1cccs1: 2.8

## C11H14F3N3O4S3 (±1 kcal/mol)

CO[C@@]12CCS[C@@H]1[C@@H](S(=O)(=O)N[C@H](c1cnno1)C(F)(F)F)SC2: 26.9
COC(=O)n1nnc2c1C[C@@H](SC(F)(F)F)[C@H](S)[C@H](S(C)(=O)=O)C2: 0.0

## C12H17N3O (±0.3 kcal/mol)

c1cc(C[C@@H]2CC[C@@H]3OCC[C@@H]3C2)nnn1: 0.0
c1cc(C[C@@H]2CC[C@H]3OCC[C@H]3C2)nnn1: 1.2
c1cc(C[C@@H]2CC[C@H]3OCC[C@@H]3C2)nnn1: 2.0
c1cc(C[C@@H]2CC[C@@H]3OCC[C@H]3C2)nnn1: 3.4